**Calculated conformers (isolated molecules, atoms numbered as in the SMILES, hydrogens last, machine-learned potential, ±0.4 kJ/mol)**

CSCCCC(C)C

conformer: shape | energy above the lowest (kJ/mol)
1: C1-S2-C3-C4 63°; S2-C3-C4-C5 55°; C3-C4-C5-C6 56°; C4-C5-C6-C7 -179° | 0.0
2: C1-S2-C3-C4 -70°; S2-C3-C4-C5 -178°; C3-C4-C5-C6 -175°; C4-C5-C6-C7 -62° | 0.3
3: C1-S2-C3-C4 66°; S2-C3-C4-C5 63°; C3-C4-C5-C6 -177°; C4-C5-C6-C7 174° | 0.8
4: C1-S2-C3-C4 -179°; S2-C3-C4-C5 180°; C3-C4-C5-C6 175°; C4-C5-C6-C7 -175° | 0.9
5: C1-S2-C3-C4 -70°; S2-C3-C4-C5 -174°; C3-C4-C5-C6 -60°; C4-C5-C6-C7 180° | 1.6

CSCCCC(F)F

1: C1-S2-C3-C4 67°; S2-C3-C4-C5 61°; C3-C4-C5-C6 -179°; C4-C5-C6-F7 58° | 0.0
2: C1-S2-C3-C4 -72°; S2-C3-C4-C5 -64°; C3-C4-C5-C6 179°; C4-C5-C6-F7 -179° | 0.8
3: C1-S2-C3-C4 -61°; S2-C3-C4-C5 -52°; C3-C4-C5-C6 -56°; C4-C5-C6-F7 -55° | 1.5
4: C1-S2-C3-C4 -71°; S2-C3-C4-C5 -178°; C3-C4-C5-C6 -179°; C4-C5-C6-F7 -179° | 1.9
5: C1-S2-C3-C4 -180°; S2-C3-C4-C5 66°; C3-C4-C5-C6 178°; C4-C5-C6-F7 -62° | 2.6